## Calculated vibrations (gas phase, harmonic)

### c1cnc(OC[C@@]23CCNCN[C@@H]2O[C@@H]2OCSC[C@H]23)nc1, C14H20N4O3S

Harmonic vibrations (cm^-1): 20, 33, 52, 63, 92, 109, 122, 168, 179, 198, 212, 232, 274, 289, 310, 320, 348, 355, 385, 406, 416, 433, 467, 490, 517, 536, 545, 575, 604, 626, 642, 653, 703, 738, 757, 780, 799, 807, 824, 846, 849, 866, 893, 936, 942, 953, 976, 1003, 1005, 1007, 1008, 1028, 1037, 1055, 1071, 1073, 1092, 1108, 1112, 1122, 1129, 1140, 1162, 1169, 1192, 1206, 1216, 1231, 1240, 1258, 1274, 1289, 1293, 1302, 1313, 1324, 1340, 1349, 1358, 1364, 1376, 1382, 1392, 1398, 1411, 1420, 1430, 1439, 1463, 1472, 1475, 1478, 1484, 1486, 1490, 1500, 1517, 1523, 1613, 1634, 2937, 2949, 2965, 3013, 3028, 3040, 3046, 3052, 3072, 3084, 3088, 3094, 3106, 3129, 3144, 3178, 3182, 3230, 3516, 3531
Zero-point energy: 921.0 kJ/mol
Entropy at 298.15 K (vibrations below 60 cm^-1 counted as 60): 578.7 J/(mol K)
Rotational constants (GHz): 0.322, 0.197, 0.145

### c1cnc(OC[C@@]23CCNCN[C@@H]2O[C@H]2OCSC[C@H]23)nc1, C14H20N4O3S

Harmonic vibrations (cm^-1): 20, 34, 47, 61, 89, 102, 124, 149, 179, 193, 208, 215, 234, 262, 295, 312, 351, 367, 379, 415, 416, 446, 471, 513, 537, 551, 562, 570, 628, 643, 663, 690, 708, 731, 737, 748, 777, 808, 813, 825, 843, 872, 889, 910, 934, 952, 954, 980, 990, 1004, 1005, 1008, 1008, 1011, 1048, 1068, 1071, 1090, 1101, 1106, 1120, 1149, 1160, 1178, 1211, 1217, 1226, 1232, 1240, 1256, 1281, 1284, 1294, 1305, 1308, 1321, 1332, 1343, 1352, 1367, 1371, 1379, 1391, 1396, 1416, 1418, 1447, 1457, 1471, 1475, 1477, 1483, 1485, 1513, 1515, 1520, 1529, 1536, 1613, 1634, 3012, 3022, 3032, 3045, 3053, 3055, 3067, 3071, 3074, 3091, 3097, 3108, 3113, 3118, 3145, 3178, 3182, 3230, 3555, 3558
Zero-point energy: 922.5 kJ/mol
Entropy at 298.15 K (vibrations below 60 cm^-1 counted as 60): 582.7 J/(mol K)
Rotational constants (GHz): 0.360, 0.192, 0.140

### c1cnc(OC[C@@]23CCNCN[C@H]2O[C@@H]2OCSC[C@@H]23)nc1, C14H20N4O3S

Harmonic vibrations (cm^-1): 22, 36, 58, 74, 96, 129, 149, 157, 177, 203, 220, 239, 252, 284, 297, 321, 347, 350, 410, 416, 421, 435, 489, 497, 514, 536, 542, 584, 629, 642, 657, 674, 718, 744, 768, 778, 803, 807, 824, 851, 854, 872, 879, 901, 918, 956, 974, 984, 998, 1004, 1004, 1008, 1013, 1053, 1069, 1072, 1088, 1104, 1107, 1119, 1131, 1155, 1155, 1168, 1180, 1186, 1218, 1224, 1232, 1254, 1283, 1288, 1300, 1304, 1314, 1332, 1337, 1346, 1353, 1366, 1368, 1377, 1385, 1389, 1407, 1415, 1434, 1449, 1467, 1469, 1473, 1474, 1484, 1497, 1500, 1511, 1515, 1530, 1613, 1634, 2960, 2964, 2990, 3036, 3038, 3044, 3057, 3067, 3083, 3106, 3107, 3115, 3126, 3132, 3145, 3178, 3182, 3229, 3538, 3551
Zero-point energy: 922.9 kJ/mol
Entropy at 298.15 K (vibrations below 60 cm^-1 counted as 60): 573.1 J/(mol K)
Rotational constants (GHz): 0.378, 0.189, 0.151

### c1cnc(OC[C@@]23CCNCN[C@H]2O[C@@H]2OCSC[C@H]23)nc1, C14H20N4O3S

Harmonic vibrations (cm^-1): 36, 38, 54, 70, 91, 118, 137, 146, 168, 196, 216, 250, 273, 284, 322, 327, 357, 370, 393, 416, 422, 444, 481, 496, 505, 534, 546, 593, 612, 639, 652, 669, 689, 729, 749, 760, 806, 807, 822, 825, 839, 846, 861, 936, 944, 946, 972, 990, 1004, 1005, 1010, 1027, 1041, 1063, 1066, 1087, 1094, 1104, 1113, 1116, 1118, 1150, 1156, 1174, 1196, 1210, 1215, 1231, 1234, 1251, 1278, 1284, 1289, 1303, 1313, 1330, 1338, 1341, 1349, 1357, 1368, 1383, 1392, 1398, 1410, 1414, 1437, 1445, 1468, 1471, 1475, 1478, 1485, 1491, 1504, 1509, 1515, 1519, 1610, 1636, 2912, 2948, 2968, 3017, 3028, 3036, 3041, 3069, 3071, 3090, 3100, 3101, 3126, 3145, 3177, 3180, 3212, 3231, 3512, 3542
Zero-point energy: 922.0 kJ/mol
Entropy at 298.15 K (vibrations below 60 cm^-1 counted as 60): 574.9 J/(mol K)
Rotational constants (GHz): 0.402, 0.200, 0.149